Distorted molecules, calculated positions (bohr) and forces (hartree/bohr, ±0.00018). Atoms in the order of the SMILES, hydrogens last

CC(C)CCC[N+](=O)[O-]

Energy above the relaxed shape: 0.1393 hartree

atom x y z Fx Fy Fz
C1 1.361 -3.906 2.349 0.0464 -0.0496 0.0420
C2 0.478 -1.286 2.263 0.0072 0.0471 -0.0038
C3 -1.841 -0.946 3.761 -0.0495 -0.1120 -0.0269
C4 0.019 -0.383 -0.520 0.0650 -0.0673 0.0044
C5 -0.724 2.193 -0.789 -0.0151 0.0873 -0.0135
C6 -0.923 2.972 -3.720 0.1768 0.1899 0.1568
N7 1.947 2.932 -4.878 -0.2612 -0.1396 -0.0656
O8 1.993 1.402 -6.580 0.0399 -0.0091 -0.0332
O9 3.303 4.021 -3.795 0.1970 0.1312 0.1060
H10 0.080 -5.377 1.605 0.0002 0.0114 0.0050
H11 3.211 -4.200 1.397 -0.0121 0.0057 -0.0009
H12 1.916 -4.440 4.463 -0.0186 0.0077 -0.0415
H13 1.916 -0.009 3.276 -0.0110 -0.0156 -0.0240
H14 -3.523 -2.239 2.869 0.0378 0.0229 0.0147
H15 -2.735 0.673 3.828 -0.0315 0.0957 -0.0046
H16 -1.896 -1.584 5.645 0.0154 -0.0124 0.0257
H17 2.000 -0.775 -1.478 -0.0378 0.0104 0.0117
H18 -1.315 -1.654 -1.496 0.0035 0.0007 0.0072
H19 -2.682 2.566 -0.013 0.0198 -0.0050 -0.0071
H20 0.611 3.561 0.335 -0.0236 -0.0233 -0.0256
H21 -1.956 1.944 -4.544 -0.1435 -0.1465 -0.1279
H22 -1.315 5.079 -3.867 -0.0049 -0.0297 0.0010

CO[C@H](O)CCN

Energy above the relaxed shape: 0.0083 hartree

atom x y z Fx Fy Fz
C1 1.508 4.456 0.152 -0.0233 0.0037 0.0169
O2 0.755 1.972 0.895 -0.0099 0.0223 0.0066
C3 1.657 0.123 -0.686 0.0315 -0.0154 -0.0052
O4 0.760 0.288 -3.174 -0.0125 -0.0039 0.0032
C5 1.089 -2.457 0.570 0.0179 0.0118 -0.0330
C6 -1.591 -2.709 1.443 -0.0009 0.0271 -0.0123
N7 -3.347 -1.714 -0.463 0.0054 0.0268 -0.0051
H8 0.614 5.755 1.518 0.0094 -0.0069 -0.0027
H9 3.532 4.651 0.170 0.0094 0.0003 0.0003
H10 0.743 4.986 -1.661 0.0008 -0.0040 -0.0101
H11 3.742 0.422 -0.916 -0.0118 -0.0063 0.0035
H12 -0.929 -0.455 -3.127 0.0055 0.0025 -0.0008
H13 2.378 -2.761 2.107 0.0058 0.0009 0.0101
H14 1.621 -3.816 -0.911 -0.0071 -0.0010 0.0055
H15 -1.960 -4.636 1.633 -0.0097 -0.0310 0.0114
H16 -1.740 -1.698 3.210 -0.0058 -0.0020 0.0079
H17 -5.033 -2.525 -0.476 -0.0129 -0.0155 0.0036
H18 -3.746 0.155 -0.139 0.0084 -0.0094 0.0002

NCCOC(=O)Cc1ccco1

Energy above the relaxed shape: 0.2517 hartree

atom x y z Fx Fy Fz
N1 -4.435 -2.538 -0.052 -0.3634 -0.1166 -0.3035
C2 -3.471 -3.284 -2.403 0.0546 -0.1187 -0.0149
C3 -1.616 -1.788 -3.914 -0.0915 0.1675 0.1473
O4 0.318 -0.773 -2.122 -0.0643 -0.0789 0.0038
C5 1.760 0.904 -2.947 0.0952 0.0410 0.0544
O6 2.098 1.780 -4.949 -0.0187 0.0167 -0.0755
C7 3.709 1.633 -0.918 -0.0382 -0.1586 0.0856
C8 2.643 1.799 1.799 0.0643 -0.0438 -0.0862
C9 2.808 0.482 3.914 0.1016 -0.0896 -0.0048
C10 1.240 1.522 5.600 -0.0798 0.0324 0.0598
C11 -0.142 3.406 4.194 0.0231 -0.0476 0.0952
O12 0.979 3.450 2.006 -0.0864 0.1038 -0.0424
H13 -3.497 -1.840 0.855 0.2792 0.2056 0.2615
H14 -5.970 -0.956 -0.840 0.0555 -0.0534 0.0482
H15 -4.974 -4.119 -3.764 0.0235 0.0169 0.0271
H16 -2.121 -5.198 -1.773 -0.0356 0.0420 -0.0230
H17 -0.973 -2.449 -5.412 0.0661 -0.0693 -0.1310
H18 -2.570 0.242 -4.396 0.0129 -0.0486 -0.0016
H19 4.728 3.070 -1.240 0.0673 0.1144 -0.0372
H20 5.250 -0.049 -0.687 -0.0380 0.0333 -0.0137
H21 4.297 -1.115 4.066 -0.0334 0.0302 0.0052
H22 0.953 0.854 7.628 0.0007 0.0155 -0.0349
H23 -1.613 4.608 4.957 0.0053 0.0057 -0.0195

CSCC(=O)C[C@H](O)c1ccc(C(F)(F)F)cc1

Energy above the relaxed shape: 0.0303 hartree

atom x y z Fx Fy Fz
C1 6.692 -5.116 -4.691 -0.0062 0.0305 0.0244
S2 5.300 -2.126 -5.760 0.0081 -0.0055 0.0079
C3 2.023 -3.063 -6.160 0.0152 -0.0093 -0.0171
C4 0.932 -3.532 -3.677 -0.0085 -0.1027 0.0649
O5 0.926 -5.808 -2.694 0.0039 0.0785 -0.0443
C6 -0.086 -1.470 -2.106 0.0242 0.0373 -0.0256
C7 -0.416 -1.949 0.635 0.0243 0.0090 0.0285
O8 -2.153 -3.831 1.046 -0.0123 -0.0307 -0.0031
C9 -1.247 0.434 2.013 0.0112 0.0044 -0.0137
C10 -3.715 0.771 2.723 -0.0456 -0.0226 0.0032
C11 -4.602 2.986 3.878 0.0213 -0.0104 -0.0027
C12 -2.889 4.910 4.326 0.0204 -0.0114 -0.0207
C13 -3.732 7.273 5.504 -0.0226 -0.0082 0.0328
F14 -5.685 8.308 4.338 -0.0138 0.0020 -0.0097
F15 -4.544 6.753 7.918 0.0022 0.0037 -0.0090
F16 -2.030 9.034 5.708 0.0243 0.0144 0.0004
C17 -0.372 4.629 3.541 0.0128 0.0183 0.0086
C18 0.460 2.418 2.375 -0.0614 0.0098 0.0233
H19 6.561 -6.458 -6.126 -0.0016 -0.0231 -0.0226
H20 8.637 -4.699 -4.239 0.0061 0.0024 -0.0036
H21 5.829 -5.776 -2.945 -0.0048 0.0001 -0.0031
H22 1.159 -1.485 -7.129 -0.0042 0.0016 -0.0030
H23 2.056 -4.784 -7.311 -0.0068 0.0053 0.0021
H24 -1.853 -0.899 -2.919 -0.0149 0.0039 -0.0055
H25 1.203 0.165 -2.456 -0.0086 -0.0069 0.0058
H26 1.447 -2.479 1.478 -0.0075 0.0019 -0.0066
H27 -1.510 -5.295 0.104 -0.0053 0.0106 0.0075
H28 -5.082 -0.836 2.374 0.0190 0.0225 0.0058
H29 -6.485 3.160 4.550 -0.0138 -0.0006 -0.0001
H30 0.959 6.221 3.967 -0.0131 -0.0197 -0.0084
H31 2.276 2.242 1.818 0.0582 -0.0048 -0.0163

CP(C)/C=C\C(=O)OCCN

Energy above the relaxed shape: 0.0429 hartree

atom x y z Fx Fy Fz
C1 -0.426 8.229 1.576 0.0006 0.0004 -0.0003
P2 1.124 5.118 1.407 -0.0015 0.0012 0.0001
C3 -0.024 3.814 4.416 -0.0002 -0.0001 -0.0004
C4 -1.031 3.693 -0.863 0.0021 0.0015 0.0025
C5 -1.130 1.284 -1.645 0.0000 -0.0143 -0.0051
C6 0.565 -0.684 -0.648 -0.0041 -0.0257 -0.0133
O7 2.102 -0.384 1.016 -0.0191 -0.0190 -0.0272
O8 0.153 -3.337 -2.091 -0.0108 0.1421 0.0399
C9 1.788 -4.935 -0.971 0.0133 -0.0519 -0.0043
C10 1.167 -7.194 -2.585 0.0182 -0.0295 0.0077
N11 -1.456 -7.939 -2.192 -0.0008 0.0003 0.0004
H12 -2.429 8.093 2.041 0.0001 -0.0002 0.0000
H13 -0.213 9.208 -0.223 0.0000 -0.0001 0.0001
H14 0.512 9.361 3.018 0.0000 -0.0001 -0.0001
H15 -2.077 3.914 4.557 0.0005 -0.0002 0.0000
H16 0.806 4.934 5.935 0.0000 -0.0004 -0.0004
H17 0.601 1.871 4.608 -0.0002 -0.0001 0.0007
H18 -2.302 5.005 -1.799 0.0000 -0.0004 -0.0004
H19 -2.439 0.702 -3.102 0.0007 -0.0006 0.0004
H20 3.763 -4.391 -1.142 0.0020 0.0023 -0.0013
H21 1.355 -5.296 1.009 -0.0009 0.0002 0.0020
H22 2.386 -8.745 -1.989 -0.0014 -0.0051 -0.0027
H23 1.632 -6.752 -4.553 0.0001 0.0014 0.0014
H24 -2.611 -6.534 -2.781 0.0008 -0.0007 0.0003
H25 -1.878 -9.478 -3.237 0.0006 -0.0009 -0.0001

N/C=C/C=C/c1ccco1

Energy above the relaxed shape: 0.2212 hartree

atom x y z Fx Fy Fz
N1 1.142 -4.839 -6.764 -0.0573 0.2031 -0.1626
C2 0.949 -2.693 -5.160 0.0096 -0.0364 -0.1096
C3 0.847 -3.044 -2.831 -0.0362 0.1429 0.1157
C4 0.105 -0.710 -1.086 0.0304 -0.0225 -0.1919
C5 -0.125 -0.702 1.217 0.0194 -0.0532 0.1886
C6 -0.638 1.376 2.930 -0.0026 0.0175 0.0077
C7 -0.740 1.631 5.481 -0.0136 0.0865 -0.0131
C8 -1.193 4.356 5.957 -0.0024 0.0104 -0.0398
C9 -1.303 5.547 3.253 0.0234 -0.1347 0.3148
O10 -1.009 3.767 1.998 0.0311 -0.1657 -0.2250
H11 2.314 -4.260 -8.407 -0.0361 -0.0238 0.0450
H12 1.885 -6.070 -6.029 0.1012 -0.1751 0.1019
H13 0.861 -0.979 -6.166 -0.0062 0.0203 -0.0024
H14 0.946 -4.596 -1.850 0.0075 -0.0915 0.0432
H15 -0.131 1.077 -2.055 -0.0045 -0.0006 -0.0086
H16 0.624 -2.585 2.280 -0.0280 0.0450 -0.0179
H17 -0.498 0.272 6.829 0.0043 -0.0326 0.0305
H18 -1.508 5.258 7.823 0.0052 -0.0077 -0.0186
H19 -1.658 7.180 3.046 -0.0454 0.2183 -0.0580